Computed bond lengths and angles (isolated molecules, atoms numbered as in the SMILES, hydrogens last)

COC(=O)OC(=O)[C@@H]1CCC[C@H](Oc2cnsn2)N1

bond: length (Å)
C1-O2: 1.437
O2-C3: 1.319
C3=O4: 1.189
C3-O5: 1.386
O5-C6: 1.364
C6=O7: 1.197
C6-C8: 1.507
C8-C9: 1.533
C9-C10: 1.532
C10-C11: 1.540
C11-C12: 1.510
C12-O13: 1.477
O13-C14: 1.333
C14:C15: 1.429
C15:N16: 1.314
N16:S17: 1.632
S17:N18: 1.638
C12-N19: 1.416
N19-C8: 1.452
N18:C14: 1.315
C1-H20: 1.083
C1-H21: 1.086
C1-H22: 1.086
C8-H23: 1.095
C9-H24: 1.089
C9-H25: 1.088
C10-H26: 1.090
C10-H27: 1.088
C11-H28: 1.088
C11-H29: 1.090
C12-H30: 1.088
C15-H31: 1.079
N19-H32: 1.011

angle: value (degrees)
C1-O2-C3: 113.7
O2-C3-O4: 128.0
O2-C3-O5: 109.1
O4-C3-O5: 122.8
C3-O5-C6: 114.6
O5-C6-O7: 123.0
O5-C6-C8: 110.5
O7-C6-C8: 126.4
C6-C8-C9: 109.6
C6-C8-N19: 108.9
C9-C8-N19: 112.9
C8-C9-C10: 110.4
C9-C10-C11: 112.6
C10-C11-C12: 111.6

COC(=O)OC(=O)[C@@H]1CCCC[C@H](N(C)CP(C)C)N1

bond: length (Å)
C1-O2: 1.437
O2-C3: 1.325
C3=O4: 1.200
C3-O5: 1.348
O5-C6: 1.396
C6=O7: 1.191
C6-C8: 1.524
C8-C9: 1.523
C9-C10: 1.524
C10-C11: 1.529
C11-C12: 1.531
C12-C13: 1.544
C13-N14: 1.457
N14-C15: 1.455
N14-C16: 1.460
C16-P17: 1.848
P17-C18: 1.834
P17-C19: 1.837
C13-N20: 1.468
N20-C8: 1.458
C1-H21: 1.084
C1-H22: 1.086
C1-H23: 1.087
C8-H24: 1.090
C9-H25: 1.090
C9-H26: 1.094
C10-H27: 1.094
C10-H28: 1.091
C11-H29: 1.091
C11-H30: 1.093
C12-H31: 1.090
C12-H32: 1.092
C13-H33: 1.091
C15-H34: 1.088
C15-H35: 1.100
C15-H36: 1.088
C16-H37: 1.098
C16-H38: 1.093
C18-H39: 1.089
C18-H40: 1.092
C18-H41: 1.089
C19-H42: 1.090
C19-H43: 1.090
C19-H44: 1.092
N20-H45: 1.012

angle: value (degrees)
C1-O2-C3: 113.6
O2-C3-O4: 126.1
O2-C3-O5: 107.4
O4-C3-O5: 126.4
C3-O5-C6: 120.6
O5-C6-O7: 117.0
O5-C6-C8: 117.1
O7-C6-C8: 125.6
C6-C8-C9: 109.8
C6-C8-N20: 107.4
C9-C8-N20: 113.9
C8-C9-C10: 113.2
C9-C10-C11: 115.7
C10-C11-C12: 114.0

COC(=O)OC(=O)c1oc(NC#N)nc1S(N)(=O)=O

bond: length (Å)
C1-O2: 1.439
O2-C3: 1.317
C3=O4: 1.190
C3-O5: 1.382
O5-C6: 1.360
C6=O7: 1.199
C6-C8: 1.456
C8:O9: 1.382
O9:C10: 1.332
C10-N11: 1.368
N11-C12: 1.340
C12#N13: 1.158
C10:N14: 1.294
N14:C15: 1.379
C15-S16: 1.783
S16-N17: 1.611
S16=O18: 1.418
S16=O19: 1.419
C15:C8: 1.363
C1-H20: 1.086
C1-H21: 1.086
C1-H22: 1.082
N11-H23: 1.006
N17-H24: 1.014
N17-H25: 1.008

angle: value (degrees)
C1-O2-C3: 113.6
O2-C3-O4: 128.5
O2-C3-O5: 106.8
O4-C3-O5: 124.7
C3-O5-C6: 117.3
O5-C6-O7: 124.8
O5-C6-C8: 111.0
O7-C6-C8: 124.2
C6-C8-O9: 119.4
C6-C8-C15: 133.4
O9-C8-C15: 107.2
C8-O9-C10: 103.3
O9-C10-N11: 117.6
O9-C10-N14: 116.9

COC(=O)OC(=O)c1occc1NC(=O)N(C)[C@@H]1OC[C@@H](Br)O1

bond: length (Å)
C1-O2: 1.435
O2-C3: 1.324
C3=O4: 1.192
C3-O5: 1.368
O5-C6: 1.373
C6=O7: 1.209
C6-C8: 1.432
C8:O9: 1.367
O9:C10: 1.347
C10:C11: 1.360
C11:C12: 1.426
C12-N13: 1.371
N13-C14: 1.373
C14=O15: 1.214
C14-N16: 1.390
N16-C17: 1.458
N16-C18: 1.412
C18-O19: 1.402
O19-C20: 1.425
C20-C21: 1.539
C21-Br22: 1.972
C21-O23: 1.383
C12:C8: 1.378
O23-C18: 1.430
C1-H24: 1.086
C1-H25: 1.086
C1-H26: 1.083
C10-H27: 1.075
C11-H28: 1.072
N13-H29: 1.010
C17-H30: 1.084
C17-H31: 1.090
C17-H32: 1.086
C18-H33: 1.093
C20-H34: 1.085
C20-H35: 1.088
C21-H36: 1.082

angle: value (degrees)
C1-O2-C3: 113.6
O2-C3-O4: 127.3
O2-C3-O5: 106.8
O4-C3-O5: 125.8
C3-O5-C6: 117.7
O5-C6-O7: 123.5
O5-C6-C8: 112.5
O7-C6-C8: 123.9
C6-C8-O9: 121.9
C6-C8-C12: 127.9
O9-C8-C12: 110.2
C8-O9-C10: 106.0
O9-C10-C11: 112.4
C10-C11-C12: 105.2